## Tautomeric equilibria, calculated (gas phase, 298.15 K, from a machine-learned potential, ±2 kJ/mol)

{"tautomer_a": "CN(C)C(=NO)c1cnoc1CN", "tautomer_b": "CN(C)C(N=O)c1cnoc1CN", "delta_h_a_to_b_kj_per_mol": 97.6, "delta_g_a_to_b_kj_per_mol": 94.4}